## Enthalpies of isomers, calculated (isolated molecules, 298.15 K)

### C7H11ClO2 (±0.02 eV)

isomer,relative enthalpy (eV)
C=C(Cl)CO/C=C/CCO,2.593
C=CC[C@@H](CCCl)C(=O)O,0.751
O=C(CC1CCC1)[C@@H](O)Cl,1.664
O=C(O)C[C@@H]1CC[C@H](Cl)C1,0.000

### C6H8O3S (±0.009 eV)

isomer,relative enthalpy (eV)
CC(=O)[C@@H]1C[C@H](S)C(=O)O1,0.008
CC(=O)[C@@H]1C[C@@H](S)C(=O)O1,0.000

### C9H18BNO4S (±0.011 eV)

isomer,relative enthalpy (eV)
CN[C@@]1(C(=O)OC)CC[C@H](B(O)O)CCS1,0.070
CN[C@@]1(C(=O)OC)CC[C@@H](B(O)O)CCS1,0.000

### C7H13NO (±0.008 eV)

isomer,relative enthalpy (eV)
CC(C)C/C=N\CC=O,0.119
CC(C)C/C=N/CC=O,0.000

### C10H19FO2 (±0.01 eV)

isomer,relative enthalpy (eV)
C[C@@H](CF)[C@@H]1C[C@H](C(C)(C)C)OO1,0.005
C[C@@H](CF)[C@H]1C[C@@H](C(C)(C)C)OO1,0.002
C[C@@H](CF)[C@@H]1C[C@@H](C(C)(C)C)OO1,0.010
C[C@@H](CF)[C@H]1C[C@H](C(C)(C)C)OO1,0.000

### C13H15ClN4O3S2 (±0.014 eV)

isomer,relative enthalpy (eV)
NCc1[nH]nc(/C(S)=C/[C@@]2(OCc3ccno3)S[C@H]2Cl)c1CO,0.000
NCc1[nH]nc(/C(S)=C\[C@@]2(OCc3ccno3)S[C@H]2Cl)c1CO,0.042
NCc1[nH]nc(/C(S)=C\[C@@]2(OCc3ccno3)S[C@@H]2Cl)c1CO,0.062
NCc1[nH]nc(/C(S)=C/[C@@]2(OCc3ccno3)S[C@@H]2Cl)c1CO,0.128

### C10H10FN5O7 (±0.014 eV)

isomer,relative enthalpy (eV)
COC(=O)COC(=O)/C(=N\O)c1nnc(OCF)nc1/C=N/O,0.375
COC(=O)COC(=O)/C(=N/O)c1nnc(OCF)nc1/C=N/O,0.000
COC(=O)COC(=O)/C(=N\O)c1nnc(OCF)nc1/C=N\O,0.345
COC(=O)COC(=O)/C(=N/O)c1nnc(OCF)nc1/C=N\O,0.260

### C9H16O2S (±0.01 eV)

isomer,relative enthalpy (eV)
COC(=O)[C@@H]1CS[C@@H](C(C)C)C1,0.000
COC(=O)[C@@H]1CS[C@H](C(C)C)C1,0.022